Computed acidities (gas phase, 298.15 K, ±0.5 kcal/mol):

CC(=O)NN1CCC(Br)CC1=O:

| ion formed | atom | deprotonation enthalpy (kcal/mol) |
| --- | --- | --- |
| CC(=O)[N-]N1CCC(Br)CC1=O | N | 343.4 |
| [CH2-]C(=O)NN1CCC(Br)CC1=O | C | 363.6 |

NC1=CCCS1(=O)=O:

| ion formed | atom | deprotonation enthalpy (kcal/mol) |
| --- | --- | --- |
| [NH-]C1=CCCS1(=O)=O | N | 354.0 |
| NC1=CC[CH-]S1(=O)=O | C | 372.1 |

NC(C=O)C(=O)NCBr:

| ion formed | atom | deprotonation enthalpy (kcal/mol) |
| --- | --- | --- |
| N[C-](C=O)C(=O)NCBr | C | 329.8 |
| NC(C=O)C(=O)[N-]CBr | N | 337.2 |